Conformers (calculated, isolated molecules, atoms numbered as in the SMILES, hydrogens last, ±0.4 kJ/mol)

CCO[C@@]12CSC[C@@H]1CC[C@H]2Sc1ccc(S(C)(=O)=O)cn1:

| conformer | shape | relative energy (kJ/mol) |
| --- | --- | --- |
| 1 | C1-C2-O3-C4 164°; C2-O3-C4-C5 59°; C10-C11-S12-C13 -69°; C11-S12-C13-C14 172°; C15-C16-S17-C18 88° | 0.0 |
| 2 | C1-C2-O3-C4 164°; C2-O3-C4-C5 60°; C10-C11-S12-C13 -70°; C11-S12-C13-C14 174°; C15-C16-S17-C18 -92° | 0.1 |
| 3 | C1-C2-O3-C4 167°; C2-O3-C4-C5 36°; C10-C11-S12-C13 -163°; C11-S12-C13-C14 -165°; C15-C16-S17-C18 91° | 2.5 |
| 4 | C1-C2-O3-C4 -115°; C2-O3-C4-C5 60°; C10-C11-S12-C13 -70°; C11-S12-C13-C14 175°; C15-C16-S17-C18 -89° | 5.1 |
| 5 | C1-C2-O3-C4 62°; C2-O3-C4-C5 39°; C10-C11-S12-C13 -70°; C11-S12-C13-C14 172°; C15-C16-S17-C18 88° | 10.0 |

CCO[C@@]12CSC[C@H]1CC[C@@H]2Sc1ccc(S(C)(=O)=O)cn1:

| conformer | shape | relative energy (kJ/mol) |
| --- | --- | --- |
| 1 | C1-C2-O3-C4 161°; C2-O3-C4-C5 53°; C10-C11-S12-C13 166°; C11-S12-C13-C14 175°; C15-C16-S17-C18 -89° | 0.0 |
| 2 | C1-C2-O3-C4 -133°; C2-O3-C4-C5 68°; C10-C11-S12-C13 164°; C11-S12-C13-C14 177°; C15-C16-S17-C18 89° | 4.3 |
| 3 | C1-C2-O3-C4 164°; C2-O3-C4-C5 54°; C10-C11-S12-C13 71°; C11-S12-C13-C14 -176°; C15-C16-S17-C18 88° | 9.6 |
| 4 | C1-C2-O3-C4 -159°; C2-O3-C4-C5 75°; C10-C11-S12-C13 74°; C11-S12-C13-C14 -177°; C15-C16-S17-C18 90° | 12.1 |

CCO[C@@]12CSC[C@H]1CC[C@H]2Sc1ccc(S(C)(=O)=O)cn1:

| conformer | shape | relative energy (kJ/mol) |
| --- | --- | --- |
| 1 | C1-C2-O3-C4 167°; C2-O3-C4-C5 37°; C10-C11-S12-C13 -160°; C11-S12-C13-C14 180°; C15-C16-S17-C18 91° | 0.0 |
| 2 | C1-C2-O3-C4 167°; C2-O3-C4-C5 36°; C10-C11-S12-C13 -160°; C11-S12-C13-C14 -177°; C15-C16-S17-C18 -88° | 0.1 |
| 3 | C1-C2-O3-C4 169°; C2-O3-C4-C5 35°; C10-C11-S12-C13 -79°; C11-S12-C13-C14 178°; C15-C16-S17-C18 -90° | 4.8 |
| 4 | C1-C2-O3-C4 169°; C2-O3-C4-C5 37°; C10-C11-S12-C13 -79°; C11-S12-C13-C14 178°; C15-C16-S17-C18 92° | 4.8 |
| 5 | C1-C2-O3-C4 -112°; C2-O3-C4-C5 51°; C10-C11-S12-C13 -162°; C11-S12-C13-C14 -179°; C15-C16-S17-C18 88° | 6.1 |

CCO[C@@]12CSCC[C@@H]1CCO[C@]1(CNC(F)F)CCS[C@H]12:

| conformer | shape | relative energy (kJ/mol) |
| --- | --- | --- |
| 1 | C1-C2-O3-C4 162°; C2-O3-C4-C5 22°; O12-C13-C14-N15 175°; C13-C14-N15-C16 167°; C14-N15-C16-F17 -68°; O3 on C4 axial; C22 on C4 equatorial; C10 on C9 axial; hydrogen bond N15-H···O3 2.00 Å | 0.0 |
| 2 | C1-C2-O3-C4 167°; C2-O3-C4-C5 32°; O12-C13-C14-N15 -61°; C13-C14-N15-C16 -180°; C14-N15-C16-F17 -171°; O3 on C4 axial; C22 on C4 equatorial; C10 on C9 axial | 3.7 |
| 3 | C1-C2-O3-C4 -153°; C2-O3-C4-C5 48°; O12-C13-C14-N15 61°; C13-C14-N15-C16 -163°; C14-N15-C16-F17 178°; hydrogen bond N15-H···O3 1.91 Å | 9.6 |
| 4 | C1-C2-O3-C4 -177°; C2-O3-C4-C5 -173°; O12-C13-C14-N15 -45°; C13-C14-N15-C16 -125°; C14-N15-C16-F17 -177°; O3 on C4 axial; C22 on C4 equatorial; C10 on C9 axial | 9.8 |
| 5 | C1-C2-O3-C4 173°; C2-O3-C4-C5 22°; O12-C13-C14-N15 -55°; C13-C14-N15-C16 157°; C14-N15-C16-F17 -66°; O3 on C4 axial; C22 on C4 equatorial; C10 on C9 axial | 10.5 |

CCO[C@@]12NCC[C@@H]1[C@H]2CN:

| conformer | shape | relative energy (kJ/mol) |
| --- | --- | --- |
| 1 | C1-C2-O3-C4 179°; C2-O3-C4-N5 -61°; C8-C9-C10-N11 144°; C9-C10-N11-H26 -57° | 0.0 |
| 2 | C1-C2-O3-C4 179°; C2-O3-C4-N5 -62°; C8-C9-C10-N11 25°; C9-C10-N11-H26 68°; hydrogen bond N11-H···O3 2.22 Å | 4.8 |
| 3 | C1-C2-O3-C4 176°; C2-O3-C4-N5 66°; C8-C9-C10-N11 161°; C9-C10-N11-H26 -178° | 7.4 |
| 4 | C1-C2-O3-C4 -73°; C2-O3-C4-N5 -53°; C8-C9-C10-N11 -87°; C9-C10-N11-H26 63° | 10.0 |
| 5 | C1-C2-O3-C4 173°; C2-O3-C4-N5 65°; C8-C9-C10-N11 22°; C9-C10-N11-H26 -70°; hydrogen bond N11-H···O3 2.26 Å | 10.5 |

CCO[C@@]12NCC[C@@H]1CCC[C@H]2C:

| conformer | shape | relative energy (kJ/mol) |
| --- | --- | --- |
| 1 | C1-C2-O3-C4 176°; C2-O3-C4-N5 59°; O3 on C4 equatorial; N5 on C4 axial; C7 on C8 equatorial; C13 on C12 axial | 0.0 |
| 2 | C1-C2-O3-C4 -173°; C2-O3-C4-N5 58°; O3 on C4 equatorial; N5 on C4 axial; C7 on C8 equatorial; C13 on C12 axial | 1.4 |
| 3 | C1-C2-O3-C4 -167°; C2-O3-C4-N5 -145°; O3 on C4 equatorial; N5 on C4 axial; C7 on C8 equatorial; C13 on C12 axial | 12.5 |
| 4 | C1-C2-O3-C4 71°; C2-O3-C4-N5 33°; O3 on C4 equatorial; N5 on C4 axial; C7 on C8 equatorial; C13 on C12 axial | 13.2 |
| 5 | C1-C2-O3-C4 -169°; C2-O3-C4-N5 -49° | 13.5 |